## Reaction energies, calculated (gas phase, 298.15 K, machine-learned potential, ±4 kJ/mol)

| reaction | ΔH (kJ/mol) | ΔG (kJ/mol) |
| --- | --- | --- |
| OCc1ccc(COC2CCCCCSC2)c(F)c1 + O[N+](=O)[O-] = O=[N+]([O-])c1c(CO)ccc(COC2CCCCCSC2)c1F + O | -95.8 | -86.6 |
| OCc1ccc(COC2CCCCCSC2)c(F)c1 + C = CO + Cc1ccc(COC2CCCCCSC2)c(F)c1 | 22.4 | 10.5 |
| OCc1ccc(COC2CCCCCSC2)c(F)c1 + ClCl = OCc1ccc(COC2(Cl)CCCCCSC2)c(F)c1 + Cl | -144.6 | -139.7 |
| OCc1ccc(COC2CCCCCSC2)c(F)c1 + ClCl = OCc1ccc(COC2CCCC(Cl)CSC2)c(F)c1 + Cl | -126.3 | -123.8 |
| OCc1ccc(COC2CCCCCSC2)c(F)c1 = O=Cc1ccc(COC2CCCCCSC2)c(F)c1 + [H][H] | 60.6 | 24.9 |
| OCc1ccc(COC2CCCCCSC2)c(F)c1 + O[N+](=O)[O-] = O=[N+]([O-])c1cc(COC2CCCCCSC2)c(F)cc1CO + O | -124.7 | -114.8 |
| OCc1ccc(COC2CCCCCSC2)c(F)c1 + ClCl = OCc1cc(F)c(COC2CCCCCSC2)c(Cl)c1 + Cl | -119.5 | -115.2 |
| OCc1ccc(COC2CCCCCSC2)c(F)c1 + OO = O=S1CCCCCC(OCc2ccc(CO)cc2F)C1 + O | -205.5 | -198.2 |
| COC(=O)c1cc2ccc(C(C)C)cc2o1 + ClCl = COC(=O)c1cc2cc(Cl)c(C(C)C)cc2o1 + Cl | -118.6 | -115.0 |
| COC(=O)c1cc2ccc(C(C)C)cc2o1 + O[N+](=O)[O-] = COC(=O)c1cc2ccc(C(C)C)c([N+](=O)[O-])c2o1 + O | -96.9 | -91.1 |
| COC(=O)c1cc2ccc(C(C)C)cc2o1 + O[N+](=O)[O-] = COC(=O)c1cc2cc([N+](=O)[O-])c(C(C)C)cc2o1 + O | -112.0 | -104.8 |
| COC(=O)c1cc2ccc(C(C)C)cc2o1 + O = CC(C)c1ccc2cc(C(=O)O)oc2c1 + CO | 21.4 | 16.3 |
| COC(=O)c1cc2ccc(C(C)C)cc2o1 + C = COC=O + Cc1cc2ccc(C(C)C)cc2o1 | 21.4 | 11.8 |
| COC(=O)c1cc2ccc(C(C)C)cc2o1 + ClCl = COC(=O)c1cc2ccc(C(C)CCl)cc2o1 + Cl | -119.6 | -117.0 |
| COC(=O)c1cc2ccc(C(C)C)cc2o1 + ClCl = COC(=O)c1cc2ccc(C(C)C)c(Cl)c2o1 + Cl | -112.8 | -110.2 |
| COC(=O)c1cc2ccc(C(C)C)cc2o1 + ClCl = COC(=O)c1cc2ccc(C(C)(C)Cl)cc2o1 + Cl | -129.7 | -124.1 |